Calculated bond lengths and angles (gas phase, atoms numbered as in the SMILES, hydrogens last)

N#CC[C@H]1O[C@@H]1CC#N:

{"bond": "N1#C2", "length_angstrom": 1.156}
{"bond": "C2-C3", "length_angstrom": 1.463}
{"bond": "C3-C4", "length_angstrom": 1.508}
{"bond": "C4-O5", "length_angstrom": 1.424}
{"bond": "O5-C6", "length_angstrom": 1.429}
{"bond": "C6-C7", "length_angstrom": 1.506}
{"bond": "C7-C8", "length_angstrom": 1.464}
{"bond": "C8#N9", "length_angstrom": 1.155}
{"bond": "C6-C4", "length_angstrom": 1.459}

{"angle": "N1-C2-C3", "value_degrees": 177.9}
{"angle": "C2-C3-C4", "value_degrees": 110.6}
{"angle": "C3-C4-O5", "value_degrees": 115.1}
{"angle": "C3-C4-C6", "value_degrees": 121.0}
{"angle": "O5-C4-C6", "value_degrees": 59.4}
{"angle": "C4-O5-C6", "value_degrees": 61.5}
{"angle": "O5-C6-C7", "value_degrees": 115.8}
{"angle": "O5-C6-C4", "value_degrees": 59.1}
{"angle": "C7-C6-C4", "value_degrees": 120.7}
{"angle": "C6-C7-C8", "value_degrees": 111.5}
{"angle": "C7-C8-N9", "value_degrees": 178.9}

N#CC[C@H]1O[C@@H]1F:

{"bond": "N1#C2", "length_angstrom": 1.156}
{"bond": "C2-C3", "length_angstrom": 1.463}
{"bond": "C3-C4", "length_angstrom": 1.507}
{"bond": "C4-O5", "length_angstrom": 1.445}
{"bond": "O5-C6", "length_angstrom": 1.388}
{"bond": "C6-F7", "length_angstrom": 1.346}
{"bond": "C6-C4", "length_angstrom": 1.452}

{"angle": "N1-C2-C3", "value_degrees": 178.8}
{"angle": "C2-C3-C4", "value_degrees": 111.1}
{"angle": "C3-C4-O5", "value_degrees": 114.7}
{"angle": "C3-C4-C6", "value_degrees": 122.2}
{"angle": "O5-C4-C6", "value_degrees": 57.3}
{"angle": "C4-O5-C6", "value_degrees": 61.6}
{"angle": "O5-C6-F7", "value_degrees": 115.1}
{"angle": "O5-C6-C4", "value_degrees": 61.1}
{"angle": "F7-C6-C4", "value_degrees": 118.9}